# Proton affinities (calculated, isolated molecules, 298.15 K, ±0.5 kcal/mol)

## C=COC(C=CCC(C)=O)c1ccc(F)cc1

{"ion_formed": "C=C[OH+]C(C=CCC(C)=O)c1ccc(F)cc1", "atom": "O", "proton_affinity_kcal_per_mol": 213.7}
{"ion_formed": "C=COC(C=CCC(C)=[OH+])c1ccc(F)cc1", "atom": "O", "proton_affinity_kcal_per_mol": 207.0}

## O=CCNS(=O)(=O)c1cccc(S)c1

{"ion_formed": "O=CCNS(=O)(=[OH+])c1cccc(S)c1", "atom": "O", "proton_affinity_kcal_per_mol": 202.4}
{"ion_formed": "O=CCNS(=O)(=O)c1cccc([SH2+])c1", "atom": "S", "proton_affinity_kcal_per_mol": 186.5}

## OOc1cccc(CC2CC2)c1

{"ion_formed": "O[OH+]c1cccc(CC2CC2)c1", "atom": "O", "proton_affinity_kcal_per_mol": 179.0}

## C#CCC=C=O

{"ion_formed": "C#CCC=C=[OH+]", "atom": "O", "proton_affinity_kcal_per_mol": 163.8}

## CC(=O)NCNC(=O)c1cccc(C2CC2)c1

{"ion_formed": "CC(=O)NCNC(=[OH+])c1cccc(C2CC2)c1", "atom": "O", "proton_affinity_kcal_per_mol": 227.9}
{"ion_formed": "CC(=[OH+])NCNC(=O)c1cccc(C2CC2)c1", "atom": "O", "proton_affinity_kcal_per_mol": 227.1}

## C=C(C)[SiH2]COc1ccccc1

{"ion_formed": "C=C(C)[SiH2]C[OH+]c1ccccc1", "atom": "O", "proton_affinity_kcal_per_mol": 197.9}

## CC(=O)CSCC(F)(F)F

{"ion_formed": "CC(=[OH+])CSCC(F)(F)F", "atom": "O", "proton_affinity_kcal_per_mol": 199.4}
{"ion_formed": "CC(=O)C[SH+]CC(F)(F)F", "atom": "S", "proton_affinity_kcal_per_mol": 192.6}

## O=C(O)CC(O)CC(F)(F)F

{"ion_formed": "OC(=[OH+])CC(O)CC(F)(F)F", "atom": "O", "proton_affinity_kcal_per_mol": 198.8}